# Reaction enthalpies from bond strengths (computed, isolated molecules, 298.15 K, bond dissociation enthalpies in kcal/mol, ±0.6 kcal/mol)

CC(=O)NC1COC(N(C)C)C1 + water, O -> acetic acid, CC(=O)O + CN(C)C1CC(N)CO1
Broken: C-N in CC(=O)NC1COC(N(C)C)C1 97.8, O-H in water, O 118.6
Formed: C-O in acetic acid, CC(=O)O 109.3, N-H in CN(C)C1CC(N)CO1 100.4
ΔH = 216.4 - 209.7 = 6.7 kcal/mol

O=C1CC(C(F)(F)F)CN1S + chloromethane, CCl -> methane, C + O=C1CC(Cl)(C(F)(F)F)CN1S
Broken: H-C in O=C1CC(C(F)(F)F)CN1S 99.5, C-Cl in chloromethane, CCl 83.6
Formed: H-C in methane, C 104.7, C-Cl in O=C1CC(Cl)(C(F)(F)F)CN1S 79.7
ΔH = 183.1 - 184.4 = -1.3 kcal/mol

Nc1ccc(Br)s1 + hydrogen chloride, Cl -> Nc1cc(Cl)c(Br)s1 + hydrogen, [H][H]
Broken: C-H in Nc1ccc(Br)s1 116.3, Cl-H in hydrogen chloride, Cl 103.0
Formed: C-Cl in Nc1cc(Cl)c(Br)s1 98.6, H-H in hydrogen, [H][H] 104.1
ΔH = 219.3 - 202.7 = 16.6 kcal/mol